# Computed geometry and vibrations (isolated molecules, Å, at the energy minimum)

## CN(C)[C@@H]1CC[C@H]2CC[C@H]21, C9H17N

27
C9H17N
H -1.2686 0.3511 3.0332
N 0.8348 -0.2462 -1.3952
H -0.1569 0.3948 -3.1643
C -1.0435 -0.4732 0.1629
H 1.1839 -0.0502 2.6562
H -1.3906 -1.2315 -0.5321
C 0.1147 -0.5279 -2.6265
H -2.2079 -1.1220 2.7730
H 1.7348 -0.8737 1.1914
H -0.5257 1.3225 -0.9801
H -2.1724 1.2841 0.9298
C 0.9327 -0.2707 1.6181
H 1.8621 1.4838 -2.1094
H 0.7376 -1.1352 -3.2808
H 0.0766 1.6862 1.3048
H 1.6452 1.5298 0.5509
H -3.1728 -0.1583 0.7486
H -0.7987 -1.0800 -2.4237
H 2.7168 0.5366 -0.8712
C -2.1716 0.1953 0.9850
C -1.5705 -0.3856 2.2883
H 2.5803 -0.0863 -2.5073
C 2.0557 0.4676 -1.7306
C -0.0265 0.4864 -0.4602
H -0.2998 -2.0824 1.5793
C -0.3996 -1.0039 1.4844
C 0.7299 0.9894 0.7755

Harmonic vibrations (cm^-1): 66, 91, 141, 211, 236, 266, 316, 355, 373, 400, 460, 489, 598, 688, 740, 760, 835, 840, 864, 894, 923, 958, 962, 979, 996, 1031, 1049, 1066, 1077, 1095, 1121, 1134, 1182, 1186, 1190, 1205, 1239, 1250, 1257, 1271, 1282, 1295, 1310, 1324, 1337, 1341, 1362, 1388, 1442, 1473, 1479, 1488, 1493, 1499, 1500, 1508, 1516, 1530, 2916, 2933, 2940, 3049, 3051, 3054, 3059, 3085, 3087, 3094, 3099, 3107, 3117, 3123, 3129, 3138, 3143
Zero-point energy: 654.8 kJ/mol
Entropy at 298.15 K (vibrations below 60 cm^-1 counted as 60): 401.0 J/(mol K)
Rotational constants (GHz): 2.508, 1.010, 0.851

## CO[C@@H](N)NC(=O)c1nnsc1OC#N, C6H7N5O3S

22
C6H7N5O3S
C -0.7148 3.2726 -0.4424
C 1.1675 -3.4259 1.3880
H 2.2348 -3.2046 1.3119
S -1.4988 4.4174 0.5301
N -1.1258 2.1791 1.5059
C -0.7322 2.8402 -2.6733
H 0.8747 -4.0697 0.5616
H -0.4814 -0.1055 1.4803
N -1.1459 2.2582 -3.5843
N -0.0370 -0.1983 0.5805
H 1.6746 -1.2699 0.0688
H 0.9666 -3.9157 2.3349
C 0.0836 0.8656 -0.2279
H -0.9164 -2.1576 -0.8704
N 0.0935 -2.1073 -0.9205
O -0.2810 3.5922 -1.7049
H 0.3464 -1.5758 -1.7437
C -0.5890 2.1002 0.2553
C 0.6108 -1.4595 0.2450
N -1.6292 3.3237 1.8051
O 0.4112 -2.2250 1.3917
O 0.6877 0.8653 -1.2914

Harmonic vibrations (cm^-1): 26, 52, 58, 78, 92, 110, 129, 164, 196, 203, 231, 309, 315, 321, 364, 391, 429, 452, 494, 516, 553, 570, 594, 612, 664, 708, 788, 804, 858, 883, 961, 1008, 1048, 1070, 1145, 1164, 1189, 1207, 1237, 1259, 1286, 1307, 1344, 1387, 1438, 1481, 1497, 1524, 1534, 1587, 1657, 1732, 2319, 3025, 3028, 3111, 3162, 3505, 3597, 3612
Zero-point energy: 397.0 kJ/mol
Entropy at 298.15 K (vibrations below 60 cm^-1 counted as 60): 518.5 J/(mol K)
Rotational constants (GHz): 0.960, 0.312, 0.245

## CC(=O)OCCl, C3H5ClO2

11
C3H5ClO2
H -0.2341 -1.3306 1.7803
H -1.4964 1.0918 -1.3678
O -0.0153 -0.6929 -0.1728
C 0.4206 -1.4737 0.9278
H 0.1491 1.1875 -1.9738
O 0.3442 1.1006 1.1271
C -0.4853 1.4055 -1.1179
Cl 0.3430 -3.1590 0.4311
H 1.4460 -1.2328 1.1855
H -0.4655 2.4655 -0.8937
C -0.0063 0.6382 0.0739

Harmonic vibrations (cm^-1): 47, 57, 173, 176, 310, 435, 602, 631, 816, 940, 1000, 1004, 1074, 1085, 1252, 1272, 1368, 1415, 1480, 1487, 1515, 1807, 3070, 3106, 3145, 3177, 3185
Zero-point energy: 213.1 kJ/mol
Entropy at 298.15 K (vibrations below 60 cm^-1 counted as 60): 355.8 J/(mol K)
Rotational constants (GHz): 8.615, 1.351, 1.185

## NC[C@@H]1CC[C@@H]1SCc1ccccc1, C12H17NS

31
C12H17NS
H 3.4572 -0.0611 1.4852
C -1.0155 -0.4591 -1.6701
H 2.0473 0.1737 -0.8558
C -2.5490 -2.4002 -0.3609
H -4.1675 -0.9970 -0.5262
H -1.3531 0.9696 0.7319
H -0.7669 1.1675 -3.0440
H 3.6374 1.8905 -0.0882
S 0.4198 1.8718 -1.1500
H 1.1073 -0.7954 1.1708
C -0.4499 -1.6772 -1.2995
N -1.1633 0.6421 1.6696
H -1.2939 -0.3623 1.6474
C 2.7222 1.7462 0.4801
C 1.6095 0.9194 -0.1903
C 1.2967 0.2789 1.1961
C 0.2123 0.9621 2.0193
H 0.6787 0.1812 -2.8242
H 0.3735 0.6960 3.0668
H 0.5921 -1.8713 -1.5217
C -2.3638 -0.2305 -1.3916
H -0.7578 -3.5830 -0.3630
C 2.7149 0.7210 1.6342
H -2.8110 0.7148 -1.6733
H 0.3299 2.0470 1.9571
H 2.3494 2.7166 0.8057
C -1.2101 -2.6426 -0.6457
H 2.8040 1.1117 2.6469
C -3.1263 -1.1914 -0.7410
H -3.1408 -3.1482 0.1469
C -0.1832 0.6093 -2.3125

Harmonic vibrations (cm^-1): 36, 55, 73, 104, 110, 148, 172, 197, 254, 266, 311, 333, 354, 376, 410, 484, 498, 567, 606, 628, 705, 711, 737, 787, 801, 823, 857, 862, 882, 905, 929, 932, 941, 951, 987, 990, 1006, 1018, 1036, 1049, 1072, 1096, 1121, 1150, 1152, 1171, 1180, 1198, 1215, 1231, 1245, 1253, 1266, 1274, 1281, 1302, 1333, 1348, 1361, 1393, 1404, 1467, 1485, 1488, 1492, 1505, 1532, 1632, 1652, 1656, 3026, 3048, 3052, 3057, 3062, 3070, 3074, 3111, 3116, 3134, 3168, 3171, 3187, 3197, 3208, 3496, 3581
Zero-point energy: 703.4 kJ/mol
Entropy at 298.15 K (vibrations below 60 cm^-1 counted as 60): 487.2 J/(mol K)
Rotational constants (GHz): 1.000, 0.452, 0.399

## O=S(=O)(c1ccnnc1)[C@@]12CCCC[C@@H]1[C@H]1SCC[C@@H]12, C14H18N2O2S2

38
C14H18N2O2S2
H -2.9949 -0.0994 -2.1869
C 2.4505 0.8847 -2.0354
H -0.5074 -0.8847 -1.6364
H 1.0317 2.2809 0.8147
C 0.5407 -1.4810 1.9348
C -4.1071 -1.5011 -0.9507
C 1.5229 -1.2341 3.1171
H 1.3075 -0.4709 -3.2687
H 2.4283 -0.4073 0.4477
H 1.6749 2.7913 -1.4413
C -2.5588 0.0442 -0.0897
O -1.5129 2.1872 0.9026
C -3.1925 -0.4769 -1.1938
C 0.4362 -0.4423 -1.3110
H 1.0565 -1.2770 -0.9759
H -2.4614 -0.0668 2.0679
H 3.1150 0.1083 -1.6453
C 2.2146 1.9608 -0.9797
S 2.6550 0.2004 2.7312
H 2.9591 1.3261 -2.8924
H 0.4768 1.0302 -2.8802
C 1.3998 1.4624 0.1957
H 0.0502 0.5914 2.0075
H 0.9762 -0.9710 4.0195
H 0.9521 -2.2209 1.2480
C 0.1956 0.4776 -0.1125
O -1.4829 1.8774 -1.5697
H -0.4104 -1.8514 2.3155
C 1.1326 0.2578 -2.4762
C -2.8947 -0.4700 1.1626
N -4.3718 -1.9843 0.2604
C 0.4853 -0.1154 1.2957
C 1.9203 0.3125 1.0906
H 3.1621 2.3593 -0.6119
S -1.3602 1.3406 -0.2442
H -4.6538 -1.9682 -1.7575
N -3.7670 -1.4601 1.3271
H 2.1318 -2.1100 3.3209

Harmonic vibrations (cm^-1): 21, 52, 57, 92, 99, 127, 148, 168, 176, 188, 224, 264, 280, 289, 302, 341, 359, 373, 406, 427, 451, 459, 473, 524, 552, 573, 589, 634, 658, 669, 715, 755, 763, 782, 805, 821, 862, 872, 890, 902, 922, 942, 955, 960, 978, 999, 1003, 1005, 1035, 1057, 1066, 1076, 1084, 1109, 1114, 1131, 1139, 1156, 1160, 1170, 1184, 1196, 1215, 1221, 1232, 1254, 1284, 1296, 1304, 1306, 1307, 1313, 1334, 1367, 1370, 1372, 1382, 1390, 1394, 1401, 1445, 1472, 1483, 1490, 1493, 1499, 1508, 1510, 1591, 1608, 3025, 3033, 3035, 3042, 3048, 3055, 3063, 3077, 3079, 3081, 3086, 3089, 3101, 3110, 3141, 3197, 3199, 3212
Zero-point energy: 814.0 kJ/mol
Entropy at 298.15 K (vibrations below 60 cm^-1 counted as 60): 557.5 J/(mol K)
Rotational constants (GHz): 0.441, 0.251, 0.196

## O=S(=O)(c1ccnnc1)[C@@]12CCCC[C@@H]1[C@H]1SCC[C@H]12, C14H18N2O2S2

38
C14H18N2O2S2
C 0.6227 1.3935 0.3513
H 2.7998 -1.6346 2.1217
C 1.8138 0.9314 1.2493
H -0.7513 -2.5898 1.3445
C 2.7101 1.8893 -0.9441
C 1.6426 -0.5147 0.7275
H -1.8573 -0.3565 0.9066
O 0.7349 -0.3923 -2.2846
H -3.4645 2.1931 -3.3158
N -4.1683 -0.5378 -1.7041
C -1.7908 -0.2434 -1.7380
C -0.8577 -0.4315 1.3388
H 2.9013 0.9547 -1.4672
H -0.1407 1.9925 0.8443
C -0.6569 -1.7647 2.0509
C -3.2526 1.2944 -2.7544
H 1.0769 3.2279 -0.6132
H 1.6518 1.0350 2.3199
C -1.9428 0.9170 -2.4623
H 0.7978 -0.9750 3.4225
H -2.8779 -1.8925 -0.8649
C -2.9426 -0.9520 -1.3943
C 1.8141 -1.7017 1.6556
O -0.3426 -2.2737 -1.0691
H 0.8427 -2.7209 3.2796
C 1.2124 2.1691 -0.8346
H -0.8010 0.3614 2.0890
C 0.7173 -1.8011 2.7087
N -4.3240 0.6006 -2.3791
C 0.2064 -0.1119 0.2760
H 3.2433 2.6891 -1.4527
S -0.1885 -0.8649 -1.2928
H 0.7197 1.9512 -1.7779
S 3.3098 1.7960 0.7651
H -1.4406 -1.8803 2.8005
H 1.8051 -2.6133 1.0544
H -1.0966 1.4936 -2.8042
H 2.2745 -0.6372 -0.1527

Harmonic vibrations (cm^-1): 24, 47, 61, 78, 128, 146, 173, 178, 193, 225, 239, 257, 279, 302, 319, 352, 361, 371, 377, 414, 452, 461, 492, 533, 552, 577, 612, 661, 672, 702, 732, 759, 762, 780, 804, 846, 858, 867, 882, 899, 911, 936, 947, 967, 980, 987, 995, 1004, 1027, 1030, 1066, 1069, 1078, 1098, 1114, 1131, 1139, 1156, 1157, 1163, 1170, 1188, 1202, 1207, 1217, 1231, 1260, 1281, 1303, 1305, 1314, 1321, 1340, 1362, 1364, 1366, 1370, 1383, 1390, 1396, 1408, 1471, 1473, 1483, 1492, 1497, 1498, 1508, 1589, 1607, 3018, 3033, 3034, 3051, 3063, 3076, 3078, 3079, 3081, 3088, 3090, 3104, 3112, 3134, 3142, 3199, 3203, 3221
Zero-point energy: 814.5 kJ/mol
Entropy at 298.15 K (vibrations below 60 cm^-1 counted as 60): 550.2 J/(mol K)
Rotational constants (GHz): 0.503, 0.239, 0.194